**Calculated bond lengths and angles of COC(=O)C[C@@H](Br)[Si](C)(C)C (isolated molecules, atoms numbered as in the SMILES, hydrogens last)**

| bond | length (Å) |
| --- | --- |
| C1-O2 | 1.433 |
| O2-C3 | 1.339 |
| C3=O4 | 1.204 |
| C3-C5 | 1.510 |
| C5-C6 | 1.517 |
| C6-Br7 | 1.970 |
| C6-Si8 | 1.893 |
| Si8-C9 | 1.863 |
| Si8-C10 | 1.861 |
| Si8-C11 | 1.870 |
| C1-H12 | 1.084 |
| C1-H13 | 1.087 |
| C1-H14 | 1.087 |
| C5-H15 | 1.095 |
| C5-H16 | 1.088 |
| C6-H17 | 1.090 |
| C9-H18 | 1.091 |
| C9-H19 | 1.091 |
| C9-H20 | 1.090 |
| C10-H21 | 1.091 |
| C10-H22 | 1.089 |
| C10-H23 | 1.091 |
| C11-H24 | 1.091 |
| C11-H25 | 1.091 |
| C11-H26 | 1.091 |

| angle | value (degrees) |
| --- | --- |
| C1-O2-C3 | 114.3 |
| O2-C3-O4 | 123.9 |
| O2-C3-C5 | 111.7 |
| O4-C3-C5 | 124.4 |
| C3-C5-C6 | 112.1 |
| C5-C6-Br7 | 108.5 |
| C5-C6-Si8 | 115.0 |
| Br7-C6-Si8 | 108.5 |
| C6-Si8-C9 | 109.1 |
| C6-Si8-C10 | 109.1 |
| C6-Si8-C11 | 106.8 |
| C9-Si8-C10 | 111.4 |
| C9-Si8-C11 | 110.2 |
| C10-Si8-C11 | 110.1 |